# Calculated enthalpies of homolysis (isolated molecules, 298.15 K, machine-learned potential, ±0.03 eV)

## FC(F)(F)n1c(CNC2CCCC2)nc2cccnc21

| bond | radicals formed | enthalpy of homolysis (eV) |
| --- | --- | --- |
| C-N | [CH2]c1nc2cccnc2n1C(F)(F)F + [NH]C1CCCC1 | 3.108 |
| C-H | FC(F)(F)n1c([CH]NC2CCCC2)nc2cccnc21 + [H] | 3.331 |
| C-N | [NH]Cc1nc2cccnc2n1C(F)(F)F + [CH]1CCCC1 | 3.523 |
| C-H | FC(F)(F)n1c(CN[C]2CCCC2)nc2cccnc21 + [H] | 3.934 |
| C-N | F[C](F)F + c1cnc2c(c1)N=C(CNC1CCCC1)[N]2 | 3.966 |
| N-H | FC(F)(F)n1c(C[N]C2CCCC2)nc2cccnc21 + [H] | 4.104 |
| C-H | FC(F)(F)n1c(CNC2C[CH]CC2)nc2cccnc21 + [H] | 4.175 |
| C-H | FC(F)(F)n1c(CNC2[CH]CCC2)nc2cccnc21 + [H] | 4.210 |
| C-C | FC(F)(F)n1[c]nc2cccnc21 + [CH2]NC1CCCC1 | 4.361 |
| C-H | FC(F)(F)n1c(CNC2CCCC2)nc2cc[c]nc21 + [H] | 4.727 |
| C-H | FC(F)(F)n1c(CNC2CCCC2)nc2c[c]cnc21 + [H] | 4.947 |
| C-H | FC(F)(F)n1c(CNC2CCCC2)nc2[c]ccnc21 + [H] | 4.948 |
| C-F | [F] + F[C](F)n1c(CNC2CCCC2)nc2cccnc21 | 5.377 |

## COc1ccnc(S(C)(=O)=O)n1

| bond | radicals formed | enthalpy of homolysis (eV) |
| --- | --- | --- |
| C-S | COc1ccnc([S](=O)=O)n1 + [CH3] | 3.212 |
| C-S | COc1ccn[c]n1 + C[S](=O)=O | 3.245 |
| C-O | [CH3] + CS(=O)(=O)c1nccc([O])n1 | 3.591 |
| C-H | [CH2]Oc1ccnc(S(C)(=O)=O)n1 + [H] | 4.331 |
| C-H | [CH2]S(=O)(=O)c1nccc(OC)n1 + [H] | 4.555 |
| C-O | C[O] + CS(=O)(=O)c1n[c]ccn1 | 4.719 |
| C-H | COc1c[c]nc(S(C)(=O)=O)n1 + [H] | 4.743 |
| C-H | COc1[c]cnc(S(C)(=O)=O)n1 + [H] | 5.047 |